# Bond dissociation enthalpies, calculated (gas phase, 298.15 K, some bonds left out, from a machine-learned potential, ±0.02 eV)

## CC(=O)Nc1ccnc(S)n1

bond: radicals formed; bond dissociation enthalpy (eV)
C-H: CC(=O)Nc1[c]cnc(S)n1 + [H]; 5.027
C-N: CC([NH])=O + Sc1n[c]ccn1; 4.866
N-H: CC(=O)[N]c1ccnc(S)n1 + [H]; 4.729
C-H: CC(=O)Nc1c[c]nc(S)n1 + [H]; 4.681
C-H: [CH2]C(=O)Nc1ccnc(S)n1 + [H]; 4.250
C-N: C[C]=O + [NH]c1ccnc(S)n1; 3.964
S-H: CC(=O)Nc1ccnc([S])n1 + [H]; 3.890
C-C: [CH3] + O=[C]Nc1ccnc(S)n1; 3.880
C-S: CC(=O)Nc1ccn[c]n1 + [SH]; 3.788

## NCCC=CC(=O)OO

C-H: NCCC=[C]C(=O)OO + [H]; 4.945
C-H: NCC[C]=CC(=O)OO + [H]; 4.734
C-C: [CH2]CN + [CH]=CC(=O)OO; 4.556
N-H: [NH]CCC=CC(=O)OO + [H]; 4.346
O-H: NCCC=CC(=O)O[O] + [H]; 4.220
C-H: N[CH]CC=CC(=O)OO + [H]; 3.980
C-N: [NH2] + [CH2]CC=CC(=O)OO; 3.763
C-H: NC[CH]C=CC(=O)OO + [H]; 3.665
C-O: NCCC=C[C]=O + [O]O; 3.562
C-C: [CH2]N + [CH2]C=CC(=O)OO; 2.894
O-O: NCCC=CC([O])=O + [OH]; 2.000

## FC1CCCC1Br

C-F: [F] + BrC1[CH]CCC1; 4.721
C-H: FC1[CH]CCC1Br + [H]; 4.248
C-H: FC1C[CH]CC1Br + [H]; 4.234
C-H: FC1CCC[C]1Br + [H]; 4.197
C-H: F[C]1CCCC1Br + [H]; 4.144
C-H: FC1CC[CH]C1Br + [H]; 4.100
C-Br: FC1[CH]CCC1 + [Br]; 3.000

## CC(=O)OC=CCC(N)=O

N-H: CC(=O)OC=CCC([NH])=O + [H]; 4.880
C-H: CC(=O)O[C]=CCC(N)=O + [H]; 4.807
C-H: CC(=O)OC=[C]CC(N)=O + [H]; 4.776
C-O: CC([O])=O + [CH]=CCC(N)=O; 4.387
C-C: [CH]=COC(C)=O + [CH2]C(N)=O; 4.361
C-N: CC(=O)OC=CC[C]=O + [NH2]; 4.303
C-H: [CH2]C(=O)OC=CCC(N)=O + [H]; 4.275
C-C: [CH3] + NC(=O)CC=CO[C]=O; 4.115
C-H: CC(=O)OC=C[CH]C(N)=O + [H]; 3.518
C-C: [CH2]C=COC(C)=O + N[C]=O; 3.118
C-O: C[C]=O + NC(=O)CC=C[O]; 3.108

## NCc1nc(N)cc(S)n1

C-H: NCc1nc(N)[c]c(S)n1 + [H]; 4.987
C-N: NCc1n[c]cc(S)n1 + [NH2]; 4.674
N-H: [NH]c1cc(S)nc(CN)n1 + [H]; 4.372
N-H: [NH]Cc1nc(N)cc(S)n1 + [H]; 4.331
C-C: [CH2]N + Nc1cc(S)n[c]n1; 4.104
S-H: NCc1nc(N)cc([S])n1 + [H]; 3.828
C-S: NCc1n[c]cc(N)n1 + [SH]; 3.716
C-H: N[CH]c1nc(N)cc(S)n1 + [H]; 3.341
C-N: [NH2] + [CH2]c1nc(N)cc(S)n1; 3.337

## CSc1ccnc(C=O)n1

C-H: CSc1[c]cnc(C=O)n1 + [H]; 4.984
C-H: CSc1c[c]nc(C=O)n1 + [H]; 4.685
C-H: [CH2]Sc1ccnc(C=O)n1 + [H]; 4.142
C-H: CSc1ccnc([C]=O)n1 + [H]; 3.991
C-C: CSc1ccn[c]n1 + [CH]=O; 3.982
C-S: C[S] + O=Cc1n[c]ccn1; 3.743
C-S: [CH3] + O=Cc1nccc([S])n1; 3.424